Bond strengths of CC(=O)CC(O)(C#N)CCl (calculated, gas phase, 298.15 K, machine-learned potential, ±2 kJ/mol):

bond: radicals formed | bond dissociation enthalpy (kJ/mol)
O-H: CC(=O)CC([O])(C#N)CCl + [H] (hydrogen atom) | 471
C-C: CC(=O)C[C](O)CCl + [C]#N | 450
C-H: CC(=O)CC(O)(C#N)[CH]Cl + [H] (hydrogen atom) | 416
C-H: [CH2]C(=O)CC(O)(C#N)CCl + [H] (hydrogen atom) | 403
C-H: CC(=O)[CH]C(O)(C#N)CCl + [H] (hydrogen atom) | 402
C-C: [CH3] (methyl radical) + N#CC(O)(CCl)C[C]=O | 368
C-O: CC(=O)C[C](C#N)CCl + [OH] (hydroxyl radical) | 365
C-C: C[C]=O (acetyl radical) + [CH2]C(O)(C#N)CCl | 362
C-Cl: [CH2]C(O)(C#N)CC(C)=O + [Cl] (chlorine atom) | 356
C-C: CC(=O)C[C](O)C#N + [CH2]Cl | 313
C-C: [CH2]C(C)=O + N#C[C](O)CCl | 311